Reaction thermochemistry, calculated (gas phase, 298.15 K, ±2 kJ/mol)

reaction,reaction enthalpy (kJ/mol),ΔG (kJ/mol),log10 K
N + O=C(O)C1OC1F -> NC(=O)C1OC1F + O,-19.5,-18.9,3.3
CC1OC1O + NC=O -> NC(=O)C1OC1O + C,-29.4,-18.5,3.2
NC1OC1c1sccc1[N+](=O)[O-] + O -> NC1OC1c1cccs1 + O[N+](=O)[O-],122.1,116.4,-20.4
NCC1(Cl)OC1C1CO1 + Cl -> NCC1OC1C1CO1 + ClCl,130.1,129.4,-22.7